**Tautomeric equilibria (calculated, gas phase, 298.15 K, machine-learned potential, ±0.5 kcal/mol)**

tautomer A	tautomer B	ΔH (A to B) (kcal/mol)	ΔG (A to B) (kcal/mol)
O=C1OC(c2ccccc2)=CC1C(F)(F)F	Oc1oc(-c2ccccc2)cc1C(F)(F)F	7.3	7.3
O=C1OC(C2CC2)=CC1Br	Oc1oc(C2CC2)cc1Br	12.5	12.0
OC1=C(C2CC2)CC(=S)O1	Oc1oc(S)cc1C1CC1	-2.2	-2.2
O=C1OC(S)=CC1C1CC1	Oc1oc(S)cc1C1CC1	9.2	9.2
O=C1OC(=S)CC1C1CC1	Oc1oc(S)cc1C1CC1	17.4	16.6
C#Cc1cc(C(=N)O)on1	C#Cc1cc(C(N)=O)on1	-12.2	-12.6
C#Cc1cc(C=C(C)O)on1	C#Cc1cc(CC(C)=O)on1	-2.2	-3.0
C#CC1=CC(=CC(C)=O)ON1	C#Cc1cc(CC(C)=O)on1	-18.9	-19.0
C#CC1=CC(=CC(=C)O)ON1	C#Cc1cc(CC(C)=O)on1	-33.6	-34.3
C#Cc1cc(CC(=C)O)on1	C#Cc1cc(CC(C)=O)on1	-11.2	-11.6
C#CC1=NOC(=O)C1	C#Cc1cc(O)on1	4.8	5.0
C#Cc1cc(=O)o[nH]1	C#Cc1cc(O)on1	0.4	0.3
CC=Cc1cc(C=C(O)O)no1	C=CCc1cc(CC(=O)O)no1	-7.5	-8.5
C=CCc1cc(C=C(O)O)no1	C=CCc1cc(CC(=O)O)no1	-13.0	-14.1
C=CC=C1C=C(CC(=O)O)NO1	C=CCc1cc(CC(=O)O)no1	-21.1	-21.8
CC=CC1=CC(=CC(=O)O)NO1	C=CCc1cc(CC(=O)O)no1	-10.0	-11.0
C=CC1=NOC(=S)C1	C=Cc1cc(S)on1	-5.1	-6.3
C=Cc1cc(=S)o[nH]1	C=Cc1cc(S)on1	-9.3	-10.6